Deprotonation enthalpies (calculated, gas phase, 298.15 K, from a machine-learned potential, ±2 kJ/mol):

CC(=O)SCS(C)(=O)=O

ion formed	atom	deprotonation enthalpy (kJ/mol)
[CH2-]C(=O)SCS(C)(=O)=O	C	1440
CC(=O)S[CH-]S(C)(=O)=O	C	1464
[CH2-]S(=O)(=O)CSC(C)=O	C	1510

O=C1OC(C2CC2)CC1Br

ion formed	atom	deprotonation enthalpy (kJ/mol)
O=C1OC(C2CC2)C[C-]1Br	C	1501